Geometry, computed (isolated molecules, Å, at the energy minimum)

28
C12H14O2
C 1.0220 -1.5319 2.7758
C -2.4079 -0.3129 -1.2917
C -1.2413 1.1913 -2.9112
H 1.7458 -2.5117 4.6714
H -2.2905 -1.0807 -0.5284
H -0.2118 -1.8983 -1.7549
H 0.3718 2.7004 -1.1676
C 1.2670 -0.2673 2.3357
C 1.7072 -1.6530 4.0256
H -2.9187 0.5400 -0.8450
H 0.6054 -0.8373 -2.9071
H -1.8681 0.8127 -3.7184
C -0.3644 -1.1116 -2.4922
H 1.6848 2.4677 1.2303
C 0.4109 1.8383 -0.5262
C 0.8640 0.4579 1.1619
O 2.0528 0.4024 3.2219
H 2.9252 -0.0748 5.0349
H 0.4308 -2.2720 2.2681
H -1.7293 2.0677 -2.4845
H -0.9849 -1.5082 -3.2968
O 0.0803 -0.2155 0.2736
H -3.0353 -0.7122 -2.0895
C 1.0988 1.7224 0.7234
C -0.1905 0.6420 -0.7572
C -1.0474 0.1045 -1.8587
H -0.2867 1.4999 -3.3376
C 2.3098 -0.4598 4.2440

Structure: CC(C)(C)c1ccc(-c2ccco2)o1

18
C6H8N2OS
H -1.9400 3.1143 -2.6489
H 2.2464 -1.2721 2.3502
C -1.5656 2.1277 -2.3868
N -0.4603 -0.2597 -1.3863
S -0.9614 2.2714 -0.7008
H -0.0467 -2.2199 -1.8596
N 0.1610 0.4743 0.7959
H 0.7619 0.9291 2.6463
O 1.1969 0.2686 3.2027
C 0.0269 -1.4713 -1.0815
C 0.6362 -0.7304 1.0748
C -0.3660 0.6527 -0.4272
H 0.6498 -1.6962 2.9636
H -0.7609 1.8434 -3.0569
H 0.9782 -2.7497 0.3666
H -2.3662 1.3976 -2.4459
C 0.5914 -1.7672 0.1414
C 1.2183 -0.9127 2.4525

Structure: CSc1nccc(CO)n1

24
C10H10ClNO2
O 0.9007 0.9059 -1.6182
C 0.4177 -1.7996 1.2817
N 1.9627 0.1004 -2.1250
H 0.8155 -2.7958 1.1468
C 2.6766 -0.2221 -1.1264
H -2.0995 1.6880 -2.2427
C -0.6188 0.7531 1.6187
H -2.5859 -0.3139 -0.9280
C -1.3831 1.3816 -1.4833
Cl 4.0940 -1.1319 -1.3945
H 2.4495 0.0331 -0.0983
H -2.8325 1.1073 0.0827
C -1.0898 -0.0419 0.5735
O -0.4828 -0.3075 -2.9493
C -0.3100 0.5651 -2.1516
H -0.9135 -1.9461 -0.3969
H 0.7133 0.9098 3.2914
C -2.0766 0.5061 -0.4225
C -0.5626 -1.3233 0.4161
C 0.8844 -0.9969 2.3168
H -0.9446 2.2625 -1.0192
H 1.6433 -1.3668 2.9917
C 0.3608 0.2821 2.4851
H -1.0190 1.7507 1.7515

Structure: O=C(CCc1ccccc1)O/N=C/Cl

24
C10H10ClNO2
H 2.3297 2.6676 -0.6441
C 1.2557 1.3732 0.6853
H 2.2150 -1.4714 -1.7340
H 0.0783 -1.2511 2.4615
O -2.1338 -2.0598 0.7817
H -1.6913 1.0648 1.5407
C 2.3567 0.6312 -1.3247
Cl -1.2277 1.1400 -2.8220
C 2.0108 1.6536 -0.4472
H 2.9434 0.8472 -2.2061
H -2.2204 -0.9010 -3.5722
O -2.0071 -0.1580 -0.4638
H 0.2336 0.4230 2.9841
H 0.8728 -1.9622 0.2780
N -2.3215 -0.9543 -1.5689
H 0.9874 2.1730 1.3647
C 1.1943 -0.9478 0.0773
C -1.5298 0.0267 1.8236
C 0.8386 0.0712 0.9605
C -0.0439 -0.2152 2.1452
C 1.9474 -0.6705 -1.0591
C -1.9489 -0.8839 0.7027
C -1.9970 -0.3818 -2.6537
H -2.1423 -0.2145 2.6906

Structure: O=C(CCc1ccccc1)O/N=C\Cl

37
C18H15NO2S
C 1.4477 1.3011 -5.4409
C -0.5682 0.9845 2.6734
C -1.5670 -1.2264 1.1257
H -0.8232 -2.1265 2.8923
S 2.0206 0.1112 -6.5028
H -2.9336 -0.6655 2.6401
C -0.4323 -1.4848 2.0973
C 0.9450 0.7273 -4.2884
C -0.4846 -1.4376 -0.9707
C 0.1338 -0.2232 2.7034
H 1.6457 2.9380 4.3656
H -0.4417 1.2787 -1.3995
C -2.5590 -0.2402 1.7064
H -2.0435 -2.1643 0.8480
C 1.0460 -0.7071 -4.3072
H 2.8965 0.7917 4.4099
H 1.8220 -2.1936 -5.7616
C -0.0212 0.7322 -2.2330
C 1.3808 -0.2726 3.3313
C -1.8979 1.1066 1.9702
C 0.0302 -0.7028 -2.1542
H 1.4953 2.3476 -5.6862
O -0.4029 -2.6342 -0.8297
H -1.7441 1.6210 1.0188
C 1.6230 -1.1751 -5.4748
N 0.4104 1.4363 -3.2420
O -1.0569 -0.6130 -0.0825
H -2.5635 1.7381 2.5596
C 1.2299 2.0541 3.9029
H 0.3525 -2.0541 1.6000
H 1.9237 -1.2096 3.3454
C 0.5646 -1.4234 -3.1834
H 0.6083 -2.5022 -3.1249
H -0.5526 3.0467 3.2513
C -0.0059 2.1121 3.2773
H -3.4080 -0.1222 1.0335
C 1.9302 0.8510 3.9292

Structure: O=C(O[C@@H]1CCc2ccccc2C1)c1cnc2cscc2c1

32
C14H18
C -0.7077 0.6584 1.6355
H 0.3410 1.9112 0.2293
C 1.7678 -0.5343 -0.1004
C -2.0736 0.8295 1.0319
C 2.2126 -2.3229 -1.7680
H 2.5898 1.2384 0.9564
C -2.7471 -0.2554 0.4706
H 1.3064 -2.8577 -1.4853
C 2.7674 -1.5210 -0.5991
H -5.5225 1.3078 -0.6908
H -4.4901 -0.9392 -0.5754
H 4.4720 -0.2466 -0.1438
H 2.9436 -3.0497 -2.1207
H -0.5760 1.3580 2.4641
C -3.9817 -0.0865 -0.1474
C -2.6683 2.0898 0.9623
C -3.9025 2.2642 0.3465
C 0.3924 0.8864 0.6049
H 1.8790 0.0239 2.0441
H 4.8199 -1.5368 -1.2972
H -2.1597 2.9404 1.3990
C 4.0679 -0.8140 -0.9815
H -4.3498 3.2476 0.3054
H 1.9675 -1.6601 -2.5992
C 1.8303 0.4607 1.0446
C 0.5338 -0.1627 -0.4799
H -2.2990 -1.2398 0.5203
H 2.9926 -2.2083 0.2242
H -0.6030 -0.3522 2.0379
C -4.5626 1.1751 -0.2127
H -0.1327 -0.4826 -1.2696
H 3.8919 -0.1217 -1.8060

Structure: CC(C)C1=C[C@@H](Cc2ccccc2)C1